Tautomeric equilibria (calculated, isolated molecules, 298.15 K, ±0.04 eV)

tautomer A,tautomer B,ΔH (A to B) (eV),ΔG (A to B) (eV)
O=NCOC(=O)c1nnsc1N(CF)C(F)C(=O)O,O=C(OC=NO)c1nnsc1N(CF)C(F)C(=O)O,-0.618,-0.618
O=NCOC(=O)c1nnsc1N(CF)C(F)=C(O)O,O=C(OC=NO)c1nnsc1N(CF)C(F)C(=O)O,-1.634,-1.604
O=C(OC=NO)c1nnsc1N(CF)C(F)=C(O)O,O=C(OC=NO)c1nnsc1N(CF)C(F)C(=O)O,-0.980,-0.970